Reaction enthalpies from bond strengths, computed (isolated molecules, 298.15 K, bond dissociation enthalpies in kJ/mol, machine-learned potential, ±2 kJ/mol)

NCCC(=O)c1cccc(CN)c1 + hydrogen chloride (Cl) -> NCCC(=O)c1ccc(Cl)c(CN)c1 + hydrogen ([H][H])
Broken: C-H in NCCC(=O)c1cccc(CN)c1 471.1, Cl-H in hydrogen chloride (Cl) 431.1
Formed: C-Cl in NCCC(=O)c1ccc(Cl)c(CN)c1 406.9, H-H in hydrogen ([H][H]) 435.4
ΔH = 902.2 - 842.3 = 59.9 kJ/mol

NCCC(=O)c1cccc(F)c1 + water (O) -> O=C(O)c1cccc(F)c1 + ethylamine (CCN)
Broken: C-C in NCCC(=O)c1cccc(F)c1 361.6, O-H in water (O) 496.4
Formed: C-O in O=C(O)c1cccc(F)c1 459.3, C-H in ethylamine (CCN) 425.7
ΔH = 858.0 - 885.0 = -27.0 kJ/mol

NCc1cccc(C(=O)CCl)c1 + chlorine (ClCl) -> O=C(Cl)CCl + NCc1cccc(Cl)c1
Broken: C-C in NCc1cccc(C(=O)CCl)c1 408.9, Cl-Cl in chlorine (ClCl) 242.0
Formed: C-Cl in O=C(Cl)CCl 344.6, C-Cl in NCc1cccc(Cl)c1 406.0
ΔH = 650.9 - 750.6 = -99.7 kJ/mol

NCc1cccc(C(=O)CS)c1 + hydrogen bromide (Br) -> NCc1cccc(Br)c1 + O=CCS
Broken: C-C in NCc1cccc(C(=O)CS)c1 412.0, Br-H in hydrogen bromide (Br) 364.7
Formed: C-Br in NCc1cccc(Br)c1 344.1, C-H in O=CCS 375.2
ΔH = 776.7 - 719.3 = 57.4 kJ/mol